## Bonds broken and formed (calculated, isolated molecules, 298.15 K, bond dissociation enthalpies in kcal/mol, ±0.5 kcal/mol)

N#CCSCS + CCl (chloromethane) → C (methane) + N#CCSC(S)Cl; broken H-C in N#CCSCS 91.9, C-Cl in CCl (chloromethane) 83.6; formed H-C in C (methane) 104.7, C-Cl in N#CCSC(S)Cl 72.2; ΔH 175.5 - 176.9 = -1.4 kcal/mol

NC(=O)CSCC1CC1 + CCl (chloromethane) → C (methane) + NC(=O)C(Cl)SCC1CC1; broken H-C in NC(=O)CSCC1CC1 90.0, C-Cl in CCl (chloromethane) 83.6; formed H-C in C (methane) 104.7, C-Cl in NC(=O)C(Cl)SCC1CC1 70.1; ΔH 173.6 - 174.8 = -1.2 kcal/mol

NC(=O)CSCC=O + F (hydrogen fluoride) → NC(=O)CF + O=CCS; broken C-S in NC(=O)CSCC=O 72.8, F-H in F (hydrogen fluoride) 136.3; formed C-F in NC(=O)CF 108.8, S-H in O=CCS 87.6; ΔH 209.1 - 196.4 = 12.7 kcal/mol

NC(=O)CSCF + ClCl (chlorine) → NC(=O)C(Cl)SCF + Cl (hydrogen chloride); broken C-H in NC(=O)CSCF 90.8, Cl-Cl in ClCl (chlorine) 57.8; formed C-Cl in NC(=O)C(Cl)SCF 70.8, H-Cl in Cl (hydrogen chloride) 103.0; ΔH 148.6 - 173.8 = -25.2 kcal/mol